# Conformers (calculated, isolated molecules, atoms numbered as in the SMILES, hydrogens last, from a machine-learned potential, ±0.1 kcal/mol)

## C=C(C)[C@@H](C=O)/C=C\CC(=O)O

| conformer | shape | ΔE (kcal/mol) |
| --- | --- | --- |
| 1 | C1-C2-C4-C5 103°; C2-C4-C5-O6 113°; C2-C4-C7-C8 77°; C7-C8-C9-C10 -137°; C8-C9-C10-O11 -5° | 0.00 |
| 2 | C1-C2-C4-C5 105°; C2-C4-C5-O6 113°; C2-C4-C7-C8 75°; C7-C8-C9-C10 145°; C8-C9-C10-O11 11° | 0.15 |
| 3 | C1-C2-C4-C5 -33°; C2-C4-C5-O6 118°; C2-C4-C7-C8 106°; C7-C8-C9-C10 -114°; C8-C9-C10-O11 108° | 0.41 |
| 4 | C1-C2-C4-C5 106°; C2-C4-C5-O6 110°; C2-C4-C7-C8 110°; C7-C8-C9-C10 -74°; C8-C9-C10-O11 115° | 0.47 |
| 5 | C1-C2-C4-C5 103°; C2-C4-C5-O6 108°; C2-C4-C7-C8 103°; C7-C8-C9-C10 -65°; C8-C9-C10-O11 124° | 0.54 |

## C=C(C)[C@@H](C=O)/C=C/CC(C)=O

| conformer | shape | ΔE (kcal/mol) |
| --- | --- | --- |
| 1 | C1-C2-C4-C5 -27°; C2-C4-C5-O6 117°; C2-C4-C7-C8 103°; C7-C8-C9-C10 120°; C8-C9-C10-C11 -179° | 0.00 |
| 2 | C1-C2-C4-C5 -28°; C2-C4-C5-O6 117°; C2-C4-C7-C8 104°; C7-C8-C9-C10 120°; C8-C9-C10-C11 -174° | 0.00 |
| 3 | C1-C2-C4-C5 113°; C2-C4-C5-O6 129°; C2-C4-C7-C8 30°; C7-C8-C9-C10 120°; C8-C9-C10-C11 -174° | 0.07 |
| 4 | C1-C2-C4-C5 103°; C2-C4-C5-O6 107°; C2-C4-C7-C8 105°; C7-C8-C9-C10 -129°; C8-C9-C10-C11 167° | 0.54 |
| 5 | C1-C2-C4-C5 103°; C2-C4-C5-O6 106°; C2-C4-C7-C8 106°; C7-C8-C9-C10 114°; C8-C9-C10-C11 -81° | 0.58 |

## C=C(C)[C@@H](C=O)/C=C\CC(C)=O

| conformer | shape | ΔE (kcal/mol) |
| --- | --- | --- |
| 1 | C1-C2-C4-C5 104°; C2-C4-C5-O6 117°; C2-C4-C7-C8 68°; C7-C8-C9-C10 -95°; C8-C9-C10-C11 172° | 0.00 |
| 2 | C1-C2-C4-C5 105°; C2-C4-C5-O6 111°; C2-C4-C7-C8 81°; C7-C8-C9-C10 80°; C8-C9-C10-C11 75° | 0.05 |
| 3 | C1-C2-C4-C5 104°; C2-C4-C5-O6 109°; C2-C4-C7-C8 82°; C7-C8-C9-C10 -121°; C8-C9-C10-C11 69° | 0.61 |

## C=C(C)[C@@H](C=O)/C=C/Cl

| conformer | shape | ΔE (kcal/mol) |
| --- | --- | --- |
| 1 | C1-C2-C4-C5 103°; C2-C4-C5-O6 110°; C2-C4-C7-C8 105° | 0.00 |
| 2 | C1-C2-C4-C5 120°; C2-C4-C5-O6 129°; C2-C4-C7-C8 28° | 0.09 |
| 3 | C1-C2-C4-C5 -111°; C2-C4-C5-O6 -104°; C2-C4-C7-C8 120° | 0.24 |
| 4 | C1-C2-C4-C5 -95°; C2-C4-C5-O6 -106°; C2-C4-C7-C8 -138° | 0.39 |
| 5 | C1-C2-C4-C5 105°; C2-C4-C5-O6 109°; C2-C4-C7-C8 -113° | 0.81 |

## C=C(C)[C@@H](C=O)/C=C\Cl

| conformer | shape | ΔE (kcal/mol) |
| --- | --- | --- |
| 1 | C1-C2-C4-C5 105°; C2-C4-C5-O6 112°; C2-C4-C7-C8 86° | 0.00 |
| 2 | C1-C2-C4-C5 -27°; C2-C4-C5-O6 116°; C2-C4-C7-C8 102° | 0.12 |
| 3 | C1-C2-C4-C5 -106°; C2-C4-C5-O6 -98°; C2-C4-C7-C8 101° | 1.17 |
| 4 | C1-C2-C4-C5 106°; C2-C4-C5-O6 -108°; C2-C4-C7-C8 106° | 2.68 |

## C=C(C)[C@@H](C=O)/C=C\NC(C)=O

| conformer | shape | ΔE (kcal/mol) |
| --- | --- | --- |
| 1 | C1-C2-C4-C5 -82°; C2-C4-C5-O6 -137°; C2-C4-C7-C8 171°; C7-C8-N9-C10 -177°; C8-N9-C10-C11 -177°; hydrogen bond N9-H···O6 2.08 Å | 0.00 |
| 2 | C1-C2-C4-C5 108°; C2-C4-C5-O6 -142°; C2-C4-C7-C8 168°; C7-C8-N9-C10 -177°; C8-N9-C10-C11 -173°; hydrogen bond N9-H···O6 2.06 Å | 0.63 |
| 3 | C1-C2-C4-C5 103°; C2-C4-C5-O6 120°; C2-C4-C7-C8 59°; C7-C8-N9-C10 176°; C8-N9-C10-C11 178° | 0.81 |
| 4 | C1-C2-C4-C5 104°; C2-C4-C5-O6 119°; C2-C4-C7-C8 58°; C7-C8-N9-C10 177°; C8-N9-C10-C11 -180° | 0.81 |
| 5 | C1-C2-C4-C5 11°; C2-C4-C5-O6 37°; C2-C4-C7-C8 -61°; C7-C8-N9-C10 177°; C8-N9-C10-C11 174°; hydrogen bond N9-H···O6 2.11 Å | 1.62 |